Proton affinities of OCF, calculated (isolated molecules, 298.15 K, ±1.5 kJ/mol)

ion formed,atom,proton affinity (kJ/mol)
[OH2+]CF,O,701